**Vibrations, computed (gas phase, harmonic)**

CO[C@H](C=O)CC(C)=O, C6H10O3:

Vibrational wavenumbers, cm⁻¹: 34, 52, 80, 88, 124, 168, 192, 238, 297, 335, 434, 472, 484, 591, 621, 812, 825, 885, 967, 976, 1077, 1086, 1126, 1174, 1189, 1193, 1214, 1271, 1284, 1361, 1388, 1403, 1419, 1450, 1474, 1483, 1486, 1504, 1516, 1774, 1782, 2935, 3005, 3016, 3043, 3049, 3074, 3096, 3115, 3148, 3165
Zero-point energy: 97.2 kcal/mol
Entropy at 298.15 K (vibrations below 60 cm^-1 counted as 60): 431.8 J/(mol K)
Rotational constants (GHz): 2.101, 1.136, 0.830

COC(=O)C(=O)CCC(=O)CC(=O)O, C8H10O6:

Vibrational wavenumbers, cm⁻¹: 16, 27, 35, 38, 60, 90, 129, 145, 159, 162, 235, 284, 304, 351, 397, 403, 420, 486, 520, 521, 609, 659, 670, 705, 749, 786, 834, 880, 927, 957, 973, 1004, 1059, 1106, 1156, 1160, 1185, 1210, 1219, 1224, 1252, 1303, 1332, 1393, 1406, 1414, 1442, 1448, 1464, 1481, 1498, 1505, 1776, 1780, 1786, 1815, 3061, 3066, 3068, 3070, 3107, 3118, 3126, 3152, 3190, 3768
Zero-point energy: 113.9 kcal/mol
Entropy at 298.15 K (vibrations below 60 cm^-1 counted as 60): 521.6 J/(mol K)
Rotational constants (GHz): 1.979, 0.264, 0.253

O=[N+]([O-])COCOCC1CCC1, C7H13NO4:

Vibrational wavenumbers, cm⁻¹: 31, 46, 64, 75, 113, 134, 143, 224, 274, 316, 390, 397, 448, 481, 573, 614, 661, 732, 775, 802, 906, 910, 922, 940, 952, 977, 980, 996, 1078, 1102, 1135, 1148, 1192, 1193, 1206, 1224, 1242, 1262, 1266, 1278, 1284, 1304, 1311, 1341, 1374, 1381, 1411, 1435, 1450, 1485, 1492, 1493, 1517, 1520, 1524, 1629, 3001, 3044, 3053, 3059, 3069, 3071, 3081, 3082, 3109, 3115, 3125, 3138, 3157
Zero-point energy: 131.9 kcal/mol
Entropy at 298.15 K (vibrations below 60 cm^-1 counted as 60): 462.4 J/(mol K)
Rotational constants (GHz): 1.461, 0.614, 0.488

CCC[C@H](Br)CC(=O)O, C6H11BrO2:

Vibrational wavenumbers, cm⁻¹: 40, 67, 81, 90, 148, 170, 227, 247, 283, 336, 420, 508, 534, 588, 661, 686, 760, 874, 879, 904, 944, 1035, 1079, 1088, 1132, 1147, 1159, 1216, 1234, 1286, 1311, 1316, 1346, 1374, 1414, 1419, 1427, 1464, 1477, 1502, 1509, 1516, 1814, 3022, 3034, 3037, 3064, 3065, 3085, 3108, 3110, 3118, 3125, 3767
Zero-point energy: 104.7 kcal/mol
Entropy at 298.15 K (vibrations below 60 cm^-1 counted as 60): 440.9 J/(mol K)
Rotational constants (GHz): 1.111, 0.704, 0.460

CC(=O)OC(C)(C)CS(C)(=O)=O, C7H14O4S:

Vibrational wavenumbers, cm⁻¹: 31, 78, 91, 115, 155, 163, 193, 212, 215, 244, 260, 268, 287, 336, 351, 393, 402, 450, 458, 505, 567, 612, 647, 735, 768, 814, 868, 898, 947, 964, 974, 980, 1007, 1039, 1052, 1072, 1138, 1174, 1211, 1247, 1290, 1311, 1334, 1353, 1372, 1404, 1408, 1430, 1442, 1463, 1464, 1482, 1485, 1487, 1496, 1504, 1523, 1792, 3048, 3054, 3060, 3065, 3071, 3122, 3132, 3143, 3146, 3160, 3161, 3166, 3176, 3180
Zero-point energy: 133.9 kcal/mol
Entropy at 298.15 K (vibrations below 60 cm^-1 counted as 60): 484.5 J/(mol K)
Rotational constants (GHz): 1.128, 0.708, 0.575